A relaxed molecule: calculated positions (bohr); atoms in the order of the SMILES, hydrogens last

NC(=O)Cc1cccc(F)c1

atom x y z
N1 -4.513 1.190 0.244
C2 -4.127 0.683 -2.238
O3 -5.719 1.055 -3.848
C4 -1.573 -0.469 -2.933
C5 0.429 -0.405 -0.925
C6 2.016 1.688 -0.684
C7 3.827 1.787 1.214
C8 4.092 -0.201 2.913
C9 2.505 -2.259 2.648
F10 2.738 -4.199 4.263
C11 0.686 -2.404 0.776
H12 -3.130 1.004 1.524
H13 -6.160 1.985 0.740
H14 -1.970 -2.408 -3.506
H15 -0.953 0.533 -4.619
H16 1.828 3.243 -1.997
H17 5.047 3.416 1.373
H18 5.486 -0.177 4.402
H19 -0.502 -4.061 0.652

Double bond: C2=O3
Aromatic bonds: C5:C6, C5:C11, C6:C7, C7:C8, C8:C9, C9:C11

Angles: N1–C2–O3 123°, N1–C2–C4 116°, O3–C2–C4 121°, C2–C4–C5 116°, C4–C5–C6 120°, C4–C5–C11 121°, C6–C5–C11 119°, C5–C6–C7 121°, C6–C7–C8 121°, C7–C8–C9 118°, C8–C9–F10 119°, C8–C9–C11 123°, F10–C9–C11 119°, C5–C11–C9 119°